Calculated conformers (isolated molecules, atoms numbered as in the SMILES, hydrogens last, ±0.4 kJ/mol)

O=CCCCc1ccco1

| conformer | shape | ΔE (kJ/mol) |
| --- | --- | --- |
| 1 | O1-C2-C3-C4 4°; C2-C3-C4-C5 69°; C3-C4-C5-C6 58°; C4-C5-C6-C7 -118° | 0.00 |
| 2 | O1-C2-C3-C4 0°; C2-C3-C4-C5 -178°; C3-C4-C5-C6 -60°; C4-C5-C6-C7 116° | 2.86 |
| 3 | O1-C2-C3-C4 -8°; C2-C3-C4-C5 -67°; C3-C4-C5-C6 -60°; C4-C5-C6-C7 -93° | 3.20 |
| 4 | O1-C2-C3-C4 -5°; C2-C3-C4-C5 -70°; C3-C4-C5-C6 -176°; C4-C5-C6-C7 -113° | 3.67 |
| 5 | O1-C2-C3-C4 -119°; C2-C3-C4-C5 -177°; C3-C4-C5-C6 61°; C4-C5-C6-C7 -114° | 5.41 |

O=NOCCCCO

| conformer | shape | ΔE (kJ/mol) |
| --- | --- | --- |
| 1 | O1-N2-O3-C4 178°; N2-O3-C4-C5 -93°; O3-C4-C5-C6 -60°; C4-C5-C6-C7 -180°; C5-C6-C7-O8 62° | 0.00 |
| 2 | O1-N2-O3-C4 -180°; N2-O3-C4-C5 179°; O3-C4-C5-C6 -76°; C4-C5-C6-C7 57°; C5-C6-C7-O8 54°; hydrogen bond O8-H···O3 2.20 Å | 1.69 |
| 3 | O1-N2-O3-C4 -178°; N2-O3-C4-C5 95°; O3-C4-C5-C6 59°; C4-C5-C6-C7 178°; C5-C6-C7-O8 -61° | 1.79 |
| 4 | O1-N2-O3-C4 -179°; N2-O3-C4-C5 -177°; O3-C4-C5-C6 64°; C4-C5-C6-C7 178°; C5-C6-C7-O8 -62° | 1.96 |
| 5 | O1-N2-O3-C4 -177°; N2-O3-C4-C5 93°; O3-C4-C5-C6 176°; C4-C5-C6-C7 179°; C5-C6-C7-O8 -63° | 2.39 |

17
O=NOCCCCO conformer 1, 0.00 kJ/mol
O -0.959 -2.742 2.845
N -1.404 -1.824 2.265
O -0.471 -0.769 2.192
C -1.037 0.310 1.425
C -0.646 0.212 -0.032
C 0.860 0.264 -0.244
C 1.240 0.168 -1.704
O 0.676 1.288 -2.377
H -0.644 1.216 1.883
H -2.118 0.289 1.552
H -1.119 1.033 -0.572
H -1.049 -0.717 -0.444
H 1.341 -0.552 0.297
H 1.257 1.199 0.158
H 2.328 0.166 -1.807
H 0.855 -0.766 -2.127
H 0.890 1.224 -3.308

17
O=NOCCCCO conformer 2, 1.69 kJ/mol
O 2.379 2.677 -0.416
N 1.217 2.568 -0.520
O 0.763 1.392 0.127
C -0.669 1.280 -0.024
C -1.104 0.004 0.664
C -0.805 -1.283 -0.100
C 0.660 -1.495 -0.457
O 1.513 -1.417 0.671
H -0.911 1.269 -1.088
H -1.130 2.152 0.437
H -0.640 -0.031 1.651
H -2.181 0.073 0.830
H -1.140 -2.124 0.509
H -1.389 -1.304 -1.025
H 0.975 -0.782 -1.222
H 0.786 -2.494 -0.870
H 1.676 -0.485 0.836

17
O=NOCCCCO conformer 3, 1.79 kJ/mol
O 1.128 0.465 -3.891
N 0.483 0.975 -3.055
O 1.144 0.933 -1.808
C 0.299 1.520 -0.802
C -0.503 0.464 -0.075
C 0.369 -0.575 0.614
C -0.448 -1.603 1.374
O -1.237 -1.022 2.405
H 0.979 2.038 -0.128
H -0.348 2.252 -1.284
H -1.136 0.958 0.663
H -1.171 -0.028 -0.788
H 1.056 -0.078 1.307
H 0.988 -1.091 -0.123
H 0.203 -2.380 1.781
H -1.159 -2.086 0.703
H -0.648 -0.742 3.108

17
O=NOCCCCO conformer 4, 1.96 kJ/mol
O 1.698 2.174 3.349
N 0.793 1.452 3.147
O 0.574 1.295 1.767
C -0.552 0.418 1.560
C -0.701 0.220 0.071
C 0.496 -0.481 -0.558
C 0.310 -0.711 -2.040
O -0.823 -1.557 -2.211
H -1.440 0.879 1.990
H -0.359 -0.528 2.066
H -0.855 1.192 -0.404
H -1.601 -0.370 -0.104
H 0.652 -1.447 -0.072
H 1.398 0.112 -0.405
H 0.152 0.245 -2.549
H 1.204 -1.178 -2.460
H -0.946 -1.716 -3.148

O=P(O)(O)OCCCF

| conformer | shape | ΔE (kJ/mol) |
| --- | --- | --- |
| 1 | O1-P2-O3-H10 0°; O1-P2-O4-H11 67°; O1-P2-O5-C6 3°; P2-O5-C6-C7 -100°; O5-C6-C7-C8 64° | 0.00 |
| 2 | O1-P2-O3-H10 65°; O1-P2-O4-H11 168°; O1-P2-O5-C6 1°; P2-O5-C6-C7 -99°; O5-C6-C7-C8 64° | 1.98 |
| 3 | O1-P2-O3-H10 16°; O1-P2-O4-H11 -60°; O1-P2-O5-C6 38°; P2-O5-C6-C7 121°; O5-C6-C7-C8 -53° | 3.85 |
| 4 | O1-P2-O3-H10 -19°; O1-P2-O4-H11 -28°; O1-P2-O5-C6 -54°; P2-O5-C6-C7 87°; O5-C6-C7-C8 62° | 4.31 |
| 5 | O1-P2-O3-H10 23°; O1-P2-O4-H11 28°; O1-P2-O5-C6 50°; P2-O5-C6-C7 176°; O5-C6-C7-C8 63° | 5.67 |

17
O=P(O)(O)OCCCF conformer 1, 0.00 kJ/mol
O -1.470 -1.324 -0.623
P -0.235 -1.084 -1.364
O 0.312 -2.333 -2.155
O -0.254 -0.018 -2.514
O 0.970 -0.614 -0.458
C 0.818 -0.510 0.965
C 0.577 0.926 1.385
C -0.707 1.530 0.867
F -0.552 1.915 -0.476
H -0.267 -3.087 -2.028
H -0.388 0.864 -2.145
H 1.747 -0.879 1.393
H -0.005 -1.147 1.287
H 1.415 1.554 1.081
H 0.536 0.945 2.477
H -1.534 0.824 0.896
H -0.963 2.437 1.410

17
O=P(O)(O)OCCCF conformer 2, 1.98 kJ/mol
O -0.279 -1.024 1.856
P -1.299 -0.244 1.175
O -1.451 1.278 1.551
O -2.760 -0.765 1.435
O -1.121 -0.208 -0.398
C -0.048 -0.927 -1.026
C 1.119 -0.013 -1.341
C 1.789 0.602 -0.133
F 1.036 1.698 0.329
H -0.656 1.764 1.295
H -3.441 -0.155 1.142
H -0.462 -1.340 -1.942
H 0.266 -1.739 -0.373
H 1.868 -0.611 -1.866
H 0.809 0.784 -2.017
H 2.769 1.000 -0.384
H 1.862 -0.098 0.698

17
O=P(O)(O)OCCCF conformer 3, 3.85 kJ/mol
O 2.273 1.230 -0.825
P 1.287 0.291 -1.339
O 1.740 -0.636 -2.524
O -0.013 0.906 -1.982
O 0.779 -0.760 -0.267
C 0.584 -0.326 1.091
C -0.856 -0.567 1.499
C -1.845 0.046 0.540
F -1.531 1.402 0.339
H 2.697 -0.634 -2.606
H -0.507 1.446 -1.352
H 0.849 0.726 1.181
H 1.262 -0.902 1.716
H -1.060 -1.638 1.541
H -1.000 -0.161 2.501
H -2.861 0.011 0.923
H -1.798 -0.432 -0.436

17
O=P(O)(O)OCCCF conformer 4, 4.31 kJ/mol
O -2.047 0.458 0.847
P -1.352 1.264 -0.150
O -2.159 1.521 -1.480
O -0.950 2.714 0.337
O 0.006 0.717 -0.704
C 1.046 0.363 0.236
C 0.884 -1.065 0.711
C 1.000 -2.064 -0.413
F 2.266 -1.975 -0.986
H -2.868 0.881 -1.578
H -1.550 3.032 1.016
H 1.977 0.493 -0.308
H 1.028 1.060 1.074
H 1.656 -1.269 1.454
H -0.088 -1.180 1.191
H 0.877 -3.082 -0.049
H 0.273 -1.867 -1.199

O=[N+]([O-])CCCC(F)F

| conformer | shape | ΔE (kJ/mol) |
| --- | --- | --- |
| 1 | O1-N2-C4-C5 -67°; N2-C4-C5-C6 -59°; C4-C5-C6-C7 -176°; C5-C6-C7-F8 -57° | 0.00 |
| 2 | O1-N2-C4-C5 -103°; N2-C4-C5-C6 56°; C4-C5-C6-C7 57°; C5-C6-C7-F8 53° | 0.39 |
| 3 | O1-N2-C4-C5 -106°; N2-C4-C5-C6 64°; C4-C5-C6-C7 83°; C5-C6-C7-F8 -56° | 2.13 |
| 4 | O1-N2-C4-C5 -63°; N2-C4-C5-C6 -61°; C4-C5-C6-C7 -175°; C5-C6-C7-F8 -179° | 2.95 |
| 5 | O1-N2-C4-C5 -84°; N2-C4-C5-C6 178°; C4-C5-C6-C7 179°; C5-C6-C7-F8 -64° | 4.28 |

16
O=[N+]([O-])CCCC(F)F conformer 1, 0.00 kJ/mol
O -1.317 -0.351 -2.442
N -0.946 0.681 -1.907
O -1.647 1.658 -1.692
C 0.474 0.727 -1.440
C 0.663 -0.250 -0.295
C -0.248 0.065 0.885
C 0.006 -0.841 2.058
F -0.143 -2.143 1.694
F 1.290 -0.699 2.491
H 0.657 1.756 -1.148
H 1.080 0.453 -2.299
H 1.705 -0.192 0.016
H 0.480 -1.261 -0.653
H -1.298 -0.041 0.605
H -0.104 1.092 1.223
H -0.652 -0.655 2.904

16
O=[N+]([O-])CCCC(F)F conformer 2, 0.39 kJ/mol
O 0.321 0.629 -2.292
N 0.014 -0.498 -1.928
O 0.500 -1.533 -2.351
C -0.995 -0.616 -0.834
C -0.284 -0.946 0.470
C 0.807 0.043 0.864
C 0.318 1.463 0.984
F -0.761 1.513 1.819
F 1.288 2.232 1.540
H -1.518 0.333 -0.800
H -1.668 -1.416 -1.125
H 0.148 -1.942 0.390
H -1.046 -0.980 1.248
H 1.625 0.035 0.143
H 1.220 -0.239 1.832
H 0.029 1.922 0.040

16
O=[N+]([O-])CCCC(F)F conformer 3, 2.13 kJ/mol
O 1.901 -1.331 -1.250
N 0.884 -1.814 -0.775
O 0.829 -2.857 -0.142
C -0.389 -1.048 -0.930
C -0.752 -0.421 0.408
C 0.255 0.615 0.908
C 0.052 1.985 0.319
F 0.089 1.943 -1.043
F -1.178 2.461 0.656
H -0.214 -0.315 -1.707
H -1.137 -1.776 -1.231
H -0.844 -1.222 1.140
H -1.736 0.037 0.308
H 1.280 0.305 0.701
H 0.166 0.726 1.989
H 0.792 2.712 0.647

16
O=[N+]([O-])CCCC(F)F conformer 4, 2.95 kJ/mol
O 0.156 -2.746 -0.272
N -0.569 -1.980 -0.886
O -1.776 -2.102 -1.020
C 0.082 -0.781 -1.498
C 0.662 0.101 -0.409
C -0.400 0.606 0.558
C 0.175 1.570 1.558
F -0.791 1.980 2.417
F 1.137 0.958 2.299
H -0.692 -0.284 -2.073
H 0.860 -1.168 -2.150
H 1.153 0.941 -0.903
H 1.428 -0.454 0.131
H -0.847 -0.218 1.116
H -1.201 1.118 0.023
H 0.622 2.457 1.109

O=[N+]([O-])CCCCO

| conformer | shape | ΔE (kJ/mol) |
| --- | --- | --- |
| 1 | O1-N2-C4-C5 -82°; N2-C4-C5-C6 -56°; C4-C5-C6-C7 -69°; C5-C6-C7-O8 59°; C6-C7-O8-H17 47°; hydrogen bond O8-H···O3 2.19 Å | 0.00 |
| 2 | O1-N2-C4-C5 -69°; N2-C4-C5-C6 -58°; C4-C5-C6-C7 -57°; C5-C6-C7-O8 -53°; C6-C7-O8-H17 -176° | 1.60 |
| 3 | O1-N2-C4-C5 -38°; N2-C4-C5-C6 -73°; C4-C5-C6-C7 69°; C5-C6-C7-O8 59°; C6-C7-O8-H17 -82°; hydrogen bond O8-H···O1 2.12 Å | 2.55 |
| 4 | O1-N2-C4-C5 60°; N2-C4-C5-C6 60°; C4-C5-C6-C7 178°; C5-C6-C7-O8 -62°; C6-C7-O8-H17 180° | 2.55 |
| 5 | O1-N2-C4-C5 163°; N2-C4-C5-C6 -82°; C4-C5-C6-C7 61°; C5-C6-C7-O8 -72°; C6-C7-O8-H17 166° | 3.92 |

17
O=[N+]([O-])CCCCO conformer 1, 0.00 kJ/mol
O -2.734 -0.559 -1.028
N -1.870 0.253 -0.747
O -2.005 1.162 0.067
C -0.534 0.092 -1.394
C 0.265 -0.958 -0.628
C 0.438 -0.688 0.865
C 1.324 0.497 1.214
O 0.873 1.732 0.683
H -0.736 -0.235 -2.409
H -0.059 1.064 -1.367
H 1.244 -1.018 -1.109
H -0.222 -1.923 -0.767
H -0.540 -0.564 1.339
H 0.882 -1.575 1.321
H 2.323 0.348 0.803
H 1.421 0.560 2.302
H -0.070 1.812 0.856

17
O=[N+]([O-])CCCCO conformer 2, 1.60 kJ/mol
O -2.144 0.468 2.036
N -1.350 -0.364 1.626
O -1.640 -1.502 1.283
C 0.074 0.065 1.492
C 0.198 1.071 0.361
C -0.287 0.550 -0.989
C 0.416 -0.714 -1.438
O 1.819 -0.474 -1.387
H 0.342 0.510 2.446
H 0.649 -0.837 1.314
H -0.357 1.969 0.630
H 1.251 1.338 0.290
H -1.361 0.352 -0.957
H -0.128 1.330 -1.734
H 0.146 -1.552 -0.790
H 0.103 -0.962 -2.455
H 2.271 -1.247 -1.727

17
O=[N+]([O-])CCCCO conformer 3, 2.55 kJ/mol
O 1.267 -1.695 -0.502
N 0.752 -1.024 -1.388
O 0.218 -1.479 -2.383
C 0.827 0.472 -1.270
C 0.667 0.972 0.151
C -0.750 0.878 0.709
C -1.251 -0.537 0.964
O -0.434 -1.245 1.876
H 0.065 0.846 -1.946
H 1.811 0.715 -1.667
H 1.368 0.449 0.800
H 0.975 2.018 0.139
H -0.780 1.419 1.655
H -1.448 1.379 0.030
H -1.362 -1.095 0.029
H -2.241 -0.484 1.415
H 0.318 -1.590 1.387

17
O=[N+]([O-])CCCCO conformer 4, 2.55 kJ/mol
O 1.124 0.571 -2.645
N 1.295 -0.476 -2.039
O 1.141 -1.593 -2.507
C 1.704 -0.367 -0.604
C 0.642 0.373 0.183
C -0.710 -0.325 0.144
C -1.743 0.396 0.980
O -1.293 0.382 2.329
H 2.650 0.170 -0.609
H 1.845 -1.387 -0.260
H 0.985 0.445 1.215
H 0.555 1.388 -0.206
H -1.077 -0.384 -0.883
H -0.611 -1.348 0.514
H -2.709 -0.107 0.892
H -1.858 1.425 0.625
H -1.938 0.837 2.872

O=[N+]([O-])CCCCc1ccccc1

| conformer | shape | ΔE (kJ/mol) |
| --- | --- | --- |
| 1 | O1-N2-C4-C5 -111°; N2-C4-C5-C6 57°; C4-C5-C6-C7 59°; C5-C6-C7-C8 55°; C6-C7-C8-C9 -115° | 0.00 |
| 2 | O1-N2-C4-C5 -59°; N2-C4-C5-C6 -62°; C4-C5-C6-C7 -179°; C5-C6-C7-C8 62°; C6-C7-C8-C9 71° | 0.38 |
| 3 | O1-N2-C4-C5 -107°; N2-C4-C5-C6 56°; C4-C5-C6-C7 60°; C5-C6-C7-C8 178°; C6-C7-C8-C9 -94° | 1.86 |
| 4 | O1-N2-C4-C5 116°; N2-C4-C5-C6 -62°; C4-C5-C6-C7 -179°; C5-C6-C7-C8 -62°; C6-C7-C8-C9 -71° | 2.10 |
| 5 | O1-N2-C4-C5 -82°; N2-C4-C5-C6 178°; C4-C5-C6-C7 180°; C5-C6-C7-C8 -64°; C6-C7-C8-C9 -75° | 3.53 |